**Calculated conformers of C1CC[C@@H]2[C@@H](C1)C[C@@H]1OCC[C@H]21 (isolated molecules, atoms numbered as in the SMILES, hydrogens last, machine-learned potential, ±0.4 kJ/mol)**

conformer  shape                                      ΔE (kJ/mol)
1          C12 on C4 equatorial; C7 on C5 equatorial  0.00
2          C12 on C4 equatorial; C7 on C5 equatorial  6.91
3          differs in other angles                    25.10
4          differs in other angles                    31.57